# Vibrations of C=Cc1cccc(/C=C\[N+](=O)[O-])c1, C10H9NO2 (computed, isolated molecules, harmonic)

Frequencies (harmonic, cm-1): 21, 32, 71, 95, 154, 194, 212, 277, 322, 416, 427, 453, 494, 552, 562, 617, 649, 707, 720, 731, 795, 811, 836, 912, 920, 928, 941, 972, 986, 994, 1013, 1017, 1074, 1115, 1170, 1189, 1232, 1262, 1309, 1335, 1352, 1382, 1415, 1459, 1478, 1516, 1586, 1622, 1654, 1681, 1692, 3151, 3158, 3159, 3178, 3183, 3205, 3206, 3245, 3251
Zero-point energy: 4.593 eV
Entropy at 298.15 K (vibrations below 60 cm^-1 counted as 60): 447.8 J/(mol K)
Rotational constants (GHz): 1.189, 0.599, 0.421